**Isomers (computed, isolated molecules, 298.15 K)**

C9H11F3O (±2 kJ/mol):

isomer	enthalpy above the lowest of these (kJ/mol)
COC[C@@H]1C=C[C@H](C(F)(F)F)C=C1	0.0
FC(F)(F)[C@H]1C=CCC[C@@H]1[C@@H]1CO1	11.1
O=C[C@H](/C=C/C(F)(F)F)C1CCC1	33.5
C=CC/C=C/OCC(=C)C(F)(F)F	91.2
C=CO[C@H](/C=C\C1CC1)C(F)(F)F	109.6
C=C[C@H](O/C=C\C1CC1)C(F)(F)F	117.9

C6H10O3S (±0.8 kJ/mol):

isomer	enthalpy above the lowest of these (kJ/mol)
CC(=O)O[C@H]1CO[C@H](S)C1	0.0
CC(=O)O[C@H]1CO[C@@H](S)C1	0.8

C18H32O (±1.2 kJ/mol):

isomer	enthalpy above the lowest of these (kJ/mol)
OCC[C@H]1CCCC[C@]2(CC3CCCCCC3)C[C@H]12	0.0
OCC[C@H]1CCCC[C@@]2(CC3CCCCCC3)C[C@@H]12	11.2
OCC[C@H]1CCCC[C@@]2(CC3CCCCCC3)C[C@H]12	67.5
OCC[C@H]1CCCC[C@]2(CC3CCCCCC3)C[C@@H]12	70.7

C4H9BrSi (±0.7 kJ/mol):

isomer	enthalpy above the lowest of these (kJ/mol)
[SiH3][C@H]1CC[C@H]1Br	0.0
[SiH3][C@H]1CC[C@@H]1Br	0.7

C16H25N2O2P (±4 kJ/mol):

isomer	enthalpy above the lowest of these (kJ/mol)
CO[C@H]1Cc2cc(C)c(P(C)C)cc2C[C@@H]1CNC(N)=O	0.0
COC(=O)[C@H]1CC[C@H](C#N)[C@H](C(C)C)C[C@]1(C#N)P(C)C	100.7
CC(=O)[C@H]1CCCC[C@@H](COc2ccncc2P(C)C)N1	141.4

C14H13N (±1 kJ/mol):

isomer	enthalpy above the lowest of these (kJ/mol)
Nc1ccc([C@H]2C=CC3=CC=C[C@@H]32)cc1	0.0
Nc1ccc([C@H]2C=CC3=CC=C[C@H]32)cc1	2.3

C12H14FN5O3 (±1.3 kJ/mol):

isomer	enthalpy above the lowest of these (kJ/mol)
C#COc1ncc([C@](C)(F)O[C@H](CO)NC)c2nn[nH]c12	0.0
C#COc1ncc([C@](C)(F)O[C@@H](CO)NC)c2nn[nH]c12	3.9

C13H11NO (±1 kJ/mol):

isomer	enthalpy above the lowest of these (kJ/mol)
C#CC/C=C(\O)Cc1ccc(C#N)cc1	0.0
C#CC/C=C(/O)Cc1ccc(C#N)cc1	9.8